**Conformers, calculated (gas phase, atoms numbered as in the SMILES, hydrogens last, from a machine-learned potential, ±0.004 eV)**

**O=C(Nc1cocc1[N+](=O)[O-])c1nnnn1C(=O)O**

conformer	shape	ΔE (eV)
1	O1-C2-N3-C4 0°; C2-N3-C4-C5 0°; C7-C8-N9-O10 180°; O1-C2-C12-N13 180°; N15-N16-C17-O18 0°; hydrogen bond N3-H···O10 2.09 Å; hydrogen bond O19-H···O1 1.56 Å	0.000
2	O1-C2-N3-C4 -1°; C2-N3-C4-C5 2°; C7-C8-N9-O10 -179°; O1-C2-C12-N13 142°; N15-N16-C17-O18 163°; hydrogen bond N3-H···O10 2.10 Å; hydrogen bond O19-H···N15 2.03 Å	0.198
3	O1-C2-N3-C4 1°; C2-N3-C4-C5 -2°; C7-C8-N9-O10 0°; O1-C2-C12-N13 -151°; N15-N16-C17-O18 -140°; hydrogen bond N3-H···O11 2.11 Å	0.212
4	O1-C2-N3-C4 1°; C2-N3-C4-C5 0°; C7-C8-N9-O10 -1°; O1-C2-C12-N13 -158°; N15-N16-C17-O18 48°; hydrogen bond N3-H···O11 2.11 Å	0.231
5	O1-C2-N3-C4 0°; C2-N3-C4-C5 1°; C7-C8-N9-O10 1°; O1-C2-C12-N13 28°; N15-N16-C17-O18 175°; hydrogen bond N3-H···O11 2.12 Å; hydrogen bond N3-H···O18 2.01 Å; hydrogen bond O19-H···N15 1.98 Å	0.272

**CC(C)(C)CC(=O)NCC=O**

conformer	shape	ΔE (eV)
1	C1-C2-C5-C6 -172°; C2-C5-C6-O7 -71°; C5-C6-N8-C9 -176°; C6-N8-C9-C10 173°; N8-C9-C10-O11 0°	0.000
2	C1-C2-C5-C6 67°; C2-C5-C6-O7 -74°; C5-C6-N8-C9 -174°; C6-N8-C9-C10 167°; N8-C9-C10-O11 -1°	0.001
3	C1-C2-C5-C6 180°; C2-C5-C6-O7 0°; C5-C6-N8-C9 180°; C6-N8-C9-C10 -180°; N8-C9-C10-O11 0°	0.040
4	C1-C2-C5-C6 -64°; C2-C5-C6-O7 -82°; C5-C6-N8-C9 -172°; C6-N8-C9-C10 102°; N8-C9-C10-O11 3°	0.045
5	C1-C2-C5-C6 67°; C2-C5-C6-O7 -70°; C5-C6-N8-C9 -179°; C6-N8-C9-C10 80°; N8-C9-C10-O11 155°	0.100

**C=Cc1ccc(C(=O)c2ncccc2/C=N/O)cc1**

conformer	shape	ΔE (eV)
1	C1-C2-C3-C4 179°; C5-C6-C7-O8 -163°; C6-C7-C9-N10 47°; C13-C14-C15-N16 5°; C15-N16-O17-H29 -179°	0.000
2	C1-C2-C3-C4 -6°; C5-C6-C7-O8 -15°; C6-C7-C9-N10 -47°; C13-C14-C15-N16 -5°; C15-N16-O17-H29 179°	0.000
3	C1-C2-C3-C4 7°; C5-C6-C7-O8 164°; C6-C7-C9-N10 -46°; C13-C14-C15-N16 -8°; C15-N16-O17-H29 179°	0.003
4	C1-C2-C3-C4 -12°; C5-C6-C7-O8 161°; C6-C7-C9-N10 -48°; C13-C14-C15-N16 -4°; C15-N16-O17-H29 179°	0.004

**OCCc1ccc[nH]1**

conformer	shape	ΔE (eV)
1	H9-O1-C2-C3 -178°; O1-C2-C3-C4 67°; C2-C3-C4-C5 127°; hydrogen bond N8-H···O1 2.23 Å	0.000
2	H9-O1-C2-C3 50°; O1-C2-C3-C4 -61°; C2-C3-C4-C5 92°	0.030
3	H9-O1-C2-C3 -176°; O1-C2-C3-C4 -177°; C2-C3-C4-C5 -97°	0.109
4	H9-O1-C2-C3 63°; O1-C2-C3-C4 177°; C2-C3-C4-C5 -101°	0.126
5	H9-O1-C2-C3 -169°; O1-C2-C3-C4 71°; C2-C3-C4-C5 -65°	0.164

**CC(=O)NCNc1cc(NC(=O)CC(=O)O)ncn1**

conformer	shape	ΔE (eV)
1	C1-C2-N4-C5 173°; C2-N4-C5-N6 -69°; N4-C5-N6-C7 -66°; C5-N6-C7-C8 169°; C8-C9-N10-C11 -2°; hydrogen bond N10-H···O15 1.94 Å	0.000
2	C1-C2-N4-C5 -174°; C2-N4-C5-N6 69°; N4-C5-N6-C7 66°; C5-N6-C7-C8 -169°; C8-C9-N10-C11 1°; hydrogen bond N10-H···O15 1.94 Å	0.000
3	C1-C2-N4-C5 -174°; C2-N4-C5-N6 66°; N4-C5-N6-C7 68°; C5-N6-C7-C8 -169°; C8-C9-N10-C11 0°; hydrogen bond O16-H···O12 1.76 Å	0.035
4	C1-C2-N4-C5 -175°; C2-N4-C5-N6 69°; N4-C5-N6-C7 67°; C5-N6-C7-C8 -170°; C8-C9-N10-C11 -1°	0.118
5	C1-C2-N4-C5 -174°; C2-N4-C5-N6 68°; N4-C5-N6-C7 67°; C5-N6-C7-C8 -170°; C8-C9-N10-C11 1°	0.121

**C[S@](=O)[C@H]1C(=O)OC[C@@H]1c1ccccc1**

conformer	shape	ΔE (eV)
1	C1-S2-C4-C5 56°; C8-C9-C10-C11 144°	0.000
2	C1-S2-C4-C5 -49°; C8-C9-C10-C11 143°	0.066
3	C1-S2-C4-C5 59°; C8-C9-C10-C11 -58°	0.068